Computed electron affinities of radicals (isolated molecules, 298.15 K, from a machine-learned potential, ±0.5 kcal/mol)

| radical | anion | electron affinity (kcal/mol) |
| --- | --- | --- |
| CS(=O)(=O)c1ccccc1C[NH] | CS(=O)(=O)c1ccccc1C[NH-] | 34.3 |
| [CH2]S(=O)(=O)c1ccccc1CN | [CH2-]S(=O)(=O)c1ccccc1CN | 58.5 |